Electron affinities of radicals (calculated, gas phase, 298.15 K, machine-learned potential, ±0.5 kcal/mol)

| radical | anion | electron affinity (kcal/mol) |
| --- | --- | --- |
| [CH2]C(=O)CNC(=O)NCF | [CH2-]C(=O)CNC(=O)NCF | 62.5 |
| CC(=O)[CH]NC(=O)NCF | CC(=O)[CH-]NC(=O)NCF | 49.9 |
| CC(=O)C[N]C(=O)NCF | CC(=O)C[N-]C(=O)NCF | 74.1 |
| CC(=O)CNC(=O)[N]CF | CC(=O)CNC(=O)[N-]CF | 69.7 |
| [C]#CCC(=O)CCC(=O)CCO | [C-]#CCC(=O)CCC(=O)CCO | 79.6 |
| C#C[CH]C(=O)CCC(=O)CCO | C#C[CH-]C(=O)CCC(=O)CCO | 57.8 |
| C#CCC(=O)[CH]CC(=O)CCO | C#CCC(=O)[CH-]CC(=O)CCO | 58.4 |
| C#CCC(=O)C[CH]C(=O)CCO | C#CCC(=O)C[CH-]C(=O)CCO | 63.6 |
| C#CCC(=O)CCC(=O)[CH]CO | C#CCC(=O)CCC(=O)[CH-]CO | 56.7 |
| C#CCC(=O)CCC(=O)CC[O] | C#CCC(=O)CCC(=O)CC[O-] | 62.9 |
| CSCN(C)C(=O)[CH]C1CC1 | CSCN(C)C(=O)[CH-]C1CC1 | 38.7 |